Tautomers, computed (gas phase, 298.15 K, from a machine-learned potential, ±1.7 kJ/mol)

tautomer A	tautomer B	ΔH (A to B) (kJ/mol)	ΔG (A to B) (kJ/mol)	B at equilibrium (%)
COc1coc(=N)[nH]1	COc1coc(N)n1	-46.1	-42.5	>99
C=C(O)c1coc(OC)n1	COc1nc(C(C)=O)co1	-46.2	-49.2	>99